Calculated positions (Å), molecules relaxed and distorted. Atoms in the order of the SMILES, hydrogens last

## CS[C@@H]1C[C@@H]1/C=C\CN

Relaxed:
atom  x (Å)   y (Å)   z (Å)
C1    0.553   0.740   -2.745
S2    1.183   -0.931  -2.504
C3    1.795   -0.763  -0.852
C4    1.699   -1.949  0.058
C5    0.860   -0.728  0.348
C6    -0.602  -0.800  0.173
C7    -1.521  -0.192  0.932
C8    -1.277  0.721   2.098
N9    -1.820  2.072   1.927
H10   -0.208  0.965   -2.001
H11   0.110   0.778   -3.738
H12   1.360   1.468   -2.687
H13   2.684   -0.153  -0.759
H14   1.175   -2.813  -0.324
H15   2.536   -2.164  0.706
H16   1.217   -0.106  1.155
H17   -0.939  -1.412  -0.656
H18   -2.566  -0.346  0.678
H19   -1.730  0.301   2.998
H20   -0.213  0.814   2.304
H21   -1.473  2.466   1.062
H22   -2.827  2.028   1.831

0.228 eV higher:
atom  x (Å)   y (Å)   z (Å)
C1    0.570   0.748   -2.742
S2    1.187   -0.926  -2.468
C3    1.806   -0.734  -0.841
C4    1.716   -1.957  0.077
C5    0.851   -0.716  0.338
C6    -0.603  -0.780  0.177
C7    -1.521  -0.211  0.973
C8    -1.289  0.708   2.098
N9    -1.828  2.107   1.929
H10   -0.214  0.971   -2.030
H11   0.109   0.773   -3.755
H12   1.387   1.488   -2.659
H13   2.672   -0.178  -0.742
H14   1.166   -2.814  -0.318
H15   2.544   -2.179  0.716
H16   1.209   -0.064  1.148
H17   -0.905  -1.424  -0.669
H18   -2.549  -0.347  0.734
H19   -1.738  0.309   3.012
H20   -0.189  0.793   2.338
H21   -1.472  2.471   1.046
H22   -2.851  2.011   1.793

## C=C(C)C1=C[C@@H](c2ccc(Cl)cc2)C1

Relaxed:
atom  x (Å)   y (Å)   z (Å)
C1    -3.714  0.633   -0.751
C2    -2.552  0.757   -1.408
C3    -2.383  1.647   -2.604
C4    -1.385  0.011   -0.970
C5    -0.113  -0.081  -1.405
C6    0.296   -1.107  -0.366
C7    1.383   -0.733  0.598
C8    2.336   -1.667  0.999
C9    3.333   -1.335  1.910
C10   3.372   -0.049  2.427
Cl11  4.611   0.378   3.560
C12   2.435   0.903   2.047
C13   1.450   0.555   1.133
C14   -1.183  -0.981  0.156
H15   -3.798  -0.019  0.108
H16   -4.596  1.174   -1.060
H17   -2.087  1.063   -3.477
H18   -3.307  2.171   -2.834
H19   -1.599  2.384   -2.428
H20   0.441   0.391   -2.205
H21   0.502   -2.094  -0.784
H22   2.301   -2.670  0.593
H23   4.071   -2.062  2.218
H24   2.485   1.900   2.460
H25   0.721   1.296   0.828
H26   -1.255  -0.567  1.161
H27   -1.771  -1.898  0.094

0.764 eV higher:
atom  x (Å)   y (Å)   z (Å)
C1    -3.672  0.640   -0.737
C2    -2.514  0.772   -1.408
C3    -2.422  1.683   -2.630
C4    -1.385  0.001   -0.967
C5    -0.115  -0.082  -1.398
C6    0.311   -1.080  -0.296
C7    1.377   -0.674  0.580
C8    2.303   -1.694  1.012
C9    3.298   -1.344  1.933
C10   3.381   -0.053  2.414
Cl11  4.656   0.341   3.592
C12   2.427   0.894   2.047
C13   1.437   0.605   1.106
C14   -1.157  -0.990  0.124
H15   -3.838  -0.015  0.111
H16   -4.586  1.191   -1.047
H17   -2.093  1.081   -3.453
H18   -3.322  2.154   -2.839
H19   -1.567  2.356   -2.416
H20   0.437   0.408   -2.204
H21   0.514   -2.054  -0.809
H22   2.296   -2.645  0.618
H23   4.071   -2.066  2.242
H24   2.479   1.916   2.473
H25   0.767   1.292   0.833
H26   -1.257  -0.585  1.146
H27   -1.781  -1.916  0.129